## Computed geometry (isolated molecules, Å, at the energy minimum)

21
C8H10ClOP
H 2.601 1.658 -2.220
H -0.125 -2.900 -0.003
P 0.359 -0.942 1.264
H -0.727 -3.027 1.660
H -1.629 -2.074 0.459
C 0.476 1.800 -2.425
C -0.750 1.404 -1.902
Cl -2.210 1.957 -2.651
C -0.620 -0.065 2.493
H 2.487 0.166 -0.222
C 1.588 0.523 -0.705
C -0.636 -2.368 0.797
H -1.798 0.290 -0.415
C -0.826 0.577 -0.793
H 0.505 2.445 -3.290
O 1.727 -1.276 1.705
H -1.616 0.174 2.123
H -0.702 -0.686 3.384
H -0.101 0.856 2.751
C 1.644 1.354 -1.820
C 0.353 0.133 -0.190
SMILES: CP(C)(=O)c1cccc(Cl)c1

27
C9H13O3PS
C -0.791 0.485 -1.281
C -0.263 0.266 -0.016
H 0.469 1.894 -3.549
H 1.220 2.505 -2.037
S -1.098 2.143 -1.804
H 0.217 3.590 -3.043
H -1.527 -0.370 -3.103
H 1.926 0.627 2.020
C -0.830 -1.871 -1.718
C 2.136 -0.428 2.196
H -1.058 -2.702 -2.369
O 0.873 -2.882 2.211
H -0.090 -3.109 -0.111
C 0.364 2.567 -2.703
H 2.873 -0.778 1.476
O -1.143 2.969 -0.633
C -0.293 -2.104 -0.454
H 2.536 -0.553 3.200
H -0.682 0.346 2.999
O -2.189 2.123 -2.732
P 0.651 -1.434 2.040
C -0.013 -1.040 0.404
H -1.467 -1.243 3.113
H -0.078 1.119 0.625
C -1.086 -0.572 -2.137
H -0.135 -0.837 4.209
C -0.521 -0.712 3.199
SMILES: CP(C)(=O)c1cccc(S(C)(=O)=O)c1

23
C8H10NO3P
C -0.062 -0.201 1.866
N -0.058 3.335 -0.435
C -0.009 -0.283 0.474
H -1.315 -2.951 -1.921
H 1.488 -1.119 -2.034
O 0.043 -2.991 0.773
H 1.577 -2.882 -1.826
C -0.113 2.207 1.751
H -0.150 3.181 2.211
H 2.398 -1.816 -0.674
C -1.336 -1.995 -1.400
C -0.008 0.885 -0.287
P 0.054 -1.937 -0.260
C -0.060 2.103 0.368
O -0.104 4.399 0.163
H -1.294 -1.186 -2.129
O -0.011 3.217 -1.650
C -0.114 1.038 2.499
H -0.059 -1.121 2.436
H -0.154 1.093 3.577
C 1.518 -1.928 -1.305
H 0.031 0.875 -1.367
H -2.260 -1.924 -0.830
SMILES: CP(C)(=O)c1cccc([N+](=O)[O-])c1

22
C9H8BrNO2S
C -1.418 -1.705 -1.033
C 0.905 -0.313 2.118
H -0.950 2.128 -0.729
H 2.907 0.310 2.219
H -1.554 -2.772 -1.134
S 1.629 0.922 -1.012
H -1.062 -0.811 3.129
H 1.577 1.999 0.925
C -2.342 0.486 -0.716
Br -3.844 1.597 -0.456
C -1.083 1.058 -0.797
C -2.523 -0.888 -0.829
H 2.563 -0.783 0.893
C 2.165 0.054 1.464
O 2.512 -0.083 -1.503
H -3.516 -1.307 -0.769
C 0.010 0.216 -0.988
C -0.142 -1.159 -1.112
C -0.141 -0.573 2.656
O 1.534 2.218 -1.595
H 0.727 -1.778 -1.278
N 2.044 1.186 0.549
SMILES: C#CCNS(=O)(=O)c1cccc(Br)c1

25
C10H9NO4S
O 1.765 -0.989 -2.244
H 2.344 0.432 1.625
C -0.831 1.713 -0.167
C 1.110 0.313 -0.123
N 1.575 -2.369 -0.220
O 3.430 -0.800 -0.386
C -1.541 -1.872 1.324
H -1.164 2.916 1.563
H -0.056 -2.504 -1.479
O -2.819 3.020 -0.307
C 1.446 0.790 1.141
S 2.094 -0.953 -0.858
C -0.017 0.772 -0.792
C 0.628 1.731 1.753
H -0.250 0.405 -1.780
C -0.513 2.187 1.104
C 0.204 -2.810 -0.467
H -3.071 2.125 -2.375
H 0.883 2.111 2.731
H -2.229 -1.496 2.041
H 0.193 -3.898 -0.448
O -2.255 1.728 -2.048
C -0.769 -2.292 0.501
C -2.062 2.233 -0.816
H 1.905 -2.494 0.727
SMILES: C#CCNS(=O)(=O)c1cccc(C(=O)O)c1